# Reaction energies, calculated (gas phase, 298.15 K, ±0.7 kcal/mol)

{"reaction": "COC(C)(O)C(O)[Si](C)(C)C → CC(=O)C(O)[Si](C)(C)C + CO", "type": "reverse of the addition of methanol to the carbonyl group", "reaction_enthalpy_kcal_per_mol": 6.2, "delta_g_kcal_per_mol": -7.7}
{"reaction": "CC(O)(O)C(O)[Si](C)(C)C → CC(=O)C(O)[Si](C)(C)C + O", "type": "reverse of the hydration of the carbonyl group", "reaction_enthalpy_kcal_per_mol": 2.6, "delta_g_kcal_per_mol": -9.9}
{"reaction": "CC(O)(O)C(O)c1ccc(C#N)cc1 → CC(=O)C(O)c1ccc(C#N)cc1 + O", "type": "reverse of the hydration of the carbonyl group", "reaction_enthalpy_kcal_per_mol": 6.3, "delta_g_kcal_per_mol": -6.2}
{"reaction": "COC(C)(O)C(O)c1ccc(C#N)cc1 → CC(=O)C(O)c1ccc(C#N)cc1 + CO", "type": "reverse of the addition of methanol to the carbonyl group", "reaction_enthalpy_kcal_per_mol": 9.8, "delta_g_kcal_per_mol": -4.2}